Effects of one substituent, computed (gas phase, 298.15 K, machine-learned potential, ±2 kJ/mol)

**Bond dissociation enthalpy**

substituent: molecule; product; bond dissociation enthalpy (kJ/mol)
carbamoyl: CC(=O)OCNC(=O)NCC(N)=O; CC(=O)O[CH]NC(=O)NCC(N)=O + [H]; 412.8
chloro: CC(=O)OCNC(=O)NCCl; CC(=O)O[CH]NC(=O)NCCl + [H]; 413.0
acetoxy: CC(=O)OCNC(=O)NCOC(C)=O; CC(=O)O[CH]NC(=O)NCOC(C)=O + [H]; 413.3
methylsulfonyl: CC(=O)OCNC(=O)NCS(C)(=O)=O; CC(=O)O[CH]NC(=O)NCS(C)(=O)=O + [H]; 413.4
isopropyl: CC(=O)OCNC(=O)NCC(C)C; CC(=O)O[CH]NC(=O)NCC(C)C + [H]; 413.7
cyano: CC(=O)OCNC(=O)NCC#N; CC(=O)O[CH]NC(=O)NCC#N + [H]; 413.9
trifluoromethyl: CC(=O)OCNC(=O)NCC(F)(F)F; CC(=O)O[CH]NC(=O)NCC(F)(F)F + [H]; 415.5
phenyl: CC(=O)OCNC(=O)NCc1ccccc1; CC(=O)O[CH]NC(=O)NCc1ccccc1 + [H]; 416.3

methoxy: COCNS(=O)(=O)c1cccc(OC(C)=O)c1; COCN[S](=O)=O + CC(=O)Oc1c[c]ccc1; 357.2
chloro: CC(=O)Oc1cccc(S(=O)(=O)NCCl)c1; CC(=O)Oc1c[c]ccc1 + O=[S](=O)NCCl; 357.7
bromo: CC(=O)Oc1cccc(S(=O)(=O)NCBr)c1; CC(=O)Oc1c[c]ccc1 + O=[S](=O)NCBr; 358.4
vinyl: C=CCNS(=O)(=O)c1cccc(OC(C)=O)c1; C=CCN[S](=O)=O + CC(=O)Oc1c[c]ccc1; 358.5
cyclopropyl: CC(=O)Oc1cccc(S(=O)(=O)NCC2CC2)c1; CC(=O)Oc1c[c]ccc1 + O=[S](=O)NCC1CC1; 361.4
cyano: CC(=O)Oc1cccc(S(=O)(=O)NCC#N)c1; CC(=O)Oc1c[c]ccc1 + N#CCN[S](=O)=O; 364.8
acetyl: CC(=O)CNS(=O)(=O)c1cccc(OC(C)=O)c1; CC(=O)CN[S](=O)=O + CC(=O)Oc1c[c]ccc1; 369.3
carbamoyl: CC(=O)Oc1cccc(S(=O)(=O)NCC(N)=O)c1; CC(=O)Oc1c[c]ccc1 + NC(=O)CN[S](=O)=O; 375.7

**Deprotonation enthalpy**

substituent: molecule; product; deprotonation enthalpy (kJ/mol)
4-(trifluoromethyl)phenyl: O=C(CCCO)Cc1ccc(C(F)(F)F)cc1; O=C([CH-]CCO)Cc1ccc(C(F)(F)F)cc1; 1442.8
acetoxy: CC(=O)OCC(=O)CCCO; CC(=O)OCC(=O)[CH-]CCO; 1459.5
hydroxymethyl: O=C(CCO)CCCO; O=C([CH-]CCO)CCO; 1460.7
methylthio: CSCC(=O)CCCO; CSCC(=O)[CH-]CCO; 1466.9
isopropenyl: C=C(C)CC(=O)CCCO; C=C(C)CC(=O)[CH-]CCO; 1475.7
dimethylamino: CN(C)CC(=O)CCCO; CN(C)CC(=O)[CH-]CCO; 1476.3
H: CC(=O)CCCO; CC(=O)[CH-]CCO; 1484.4